Electron affinities of radicals (computed, gas phase, 298.15 K, ±2 kJ/mol):

radical: anion; electron affinity (kJ/mol)
- C=C[CH]S(=O)(=O)NCCc1ccccc1: C=C[CH-]S(=O)(=O)NCCc1ccccc1; 199.7
- C=C[CH]S(=O)(=O)NCN: C=C[CH-]S(=O)(=O)NCN; 202.7
- C=C[CH]S(=O)(=O)NCc1ccccc1: C=C[CH-]S(=O)(=O)NCc1ccccc1; 204.2
- C=C[CH]S(=O)(=O)NCF: C=C[CH-]S(=O)(=O)NCF; 206.2
- C=C[CH]S(=O)(=O)NCOC: C=C[CH-]S(=O)(=O)NCOC; 208.1
- [CH2]C(=O)NCNS(=O)(=O)CC=C: C=CCS(=O)(=O)NCNC([CH2-])=O; 216.8
- C=C[CH]S(=O)(=O)NCS: C=C[CH-]S(=O)(=O)NCS; 217.1
- C=C[CH]S(=O)(=O)NCNC(C)=O: C=C[CH-]S(=O)(=O)NCNC(C)=O; 224.1
- C=C[CH]S(=O)(=O)NC[N+](=O)[O-]: C=C[CH-]S(=O)(=O)NC[N+](=O)[O-]; 232.5
- C=CCS(=O)(=O)NC[S]: C=CCS(=O)(=O)NC[S-]; 281.2
- C=CCS(=O)(=O)[N]CCc1ccccc1: C=CCS(=O)(=O)[N-]CCc1ccccc1; 300.5
- C=CCS(=O)(=O)[N]CN: C=CCS(=O)(=O)[N-]CN; 305.1
- C=CCS(=O)(=O)[N]Cc1ccccc1: C=CCS(=O)(=O)[N-]Cc1ccccc1; 306.0
- C=CCS(=O)(=O)[N]COC: C=CCS(=O)(=O)[N-]COC; 312.2
- C=CCS(=O)(=O)[N]CS: C=CCS(=O)(=O)[N-]CS; 319.0
- C=CCS(=O)(=O)NC[N]C(C)=O: C=CCS(=O)(=O)NC[N-]C(C)=O; 327.0
- C=CCS(=O)(=O)[N]CNC(C)=O: C=CCS(=O)(=O)[N-]CNC(C)=O; 337.6
- C=CCS(=O)(=O)[N]CF: C=CCS(=O)(=O)[N-]CF; 344.4
- C=CCS(=O)(=O)[N]C[N+](=O)[O-]: C=CCS(=O)(=O)[N-]C[N+](=O)[O-]; 382.8